**Conformers, calculated (gas phase, atoms numbered as in the SMILES, hydrogens last, ±0.004 eV)**

ON[C@@H]1CS[C@@H](O)N(/C=C/c2cccc3ccccc23)C1:

conformer	shape	relative energy (eV)
1	H22-O1-N2-C3 125°; O1-N2-C3-C4 -179°; S5-C6-O7-H28 -176°; C6-N8-C9-C10 155°; C9-C10-C11-C12 -34°	0.000
2	H22-O1-N2-C3 128°; O1-N2-C3-C4 54°; S5-C6-O7-H28 -179°; C6-N8-C9-C10 156°; C9-C10-C11-C12 38°	0.008
3	H22-O1-N2-C3 -127°; O1-N2-C3-C4 74°; S5-C6-O7-H28 -176°; C6-N8-C9-C10 155°; C9-C10-C11-C12 -35°	0.023
4	H22-O1-N2-C3 123°; O1-N2-C3-C4 180°; S5-C6-O7-H28 40°; C6-N8-C9-C10 152°; C9-C10-C11-C12 38°	0.033
5	H22-O1-N2-C3 128°; O1-N2-C3-C4 -72°; S5-C6-O7-H28 -179°; C6-N8-C9-C10 154°; C9-C10-C11-C12 -136°	0.046

ON[C@@H]1CS[C@H](O)N(/C=C\c2cccc3ccccc23)C1:

conformer	shape	relative energy (eV)
1	H22-O1-N2-C3 -120°; O1-N2-C3-C4 -57°; S5-C6-O7-H28 41°; C6-N8-C9-C10 175°; C9-C10-C11-C12 127°	0.000
2	H22-O1-N2-C3 130°; O1-N2-C3-C4 -71°; S5-C6-O7-H28 39°; C6-N8-C9-C10 172°; C9-C10-C11-C12 -46°	0.005
3	H22-O1-N2-C3 -122°; O1-N2-C3-C4 -58°; S5-C6-O7-H28 -176°; C6-N8-C9-C10 164°; C9-C10-C11-C12 -118°	0.045
4	H22-O1-N2-C3 -123°; O1-N2-C3-C4 -57°; S5-C6-O7-H28 48°; C6-N8-C9-C10 45°; C9-C10-C11-C12 -126°	0.057
5	H22-O1-N2-C3 -127°; O1-N2-C3-C4 -166°; S5-C6-O7-H28 -60°; C6-N8-C9-C10 -164°; C9-C10-C11-C12 69°	0.107

O=C1NC(=O)[C@@H](c2ccncc2)[C@H]1CCl:

conformer	shape	relative energy (eV)
1	C4-C6-C7-C8 -134°; C6-C13-C14-Cl15 -69°	0.000
2	C4-C6-C7-C8 -164°; C6-C13-C14-Cl15 61°	0.010
3	C4-C6-C7-C8 -131°; C6-C13-C14-Cl15 -158°	0.135
4	C4-C6-C7-C8 -158°; C6-C13-C14-Cl15 -180°	0.137

NCC(=O)[C@@H](O)C=O:

conformer	shape	relative energy (eV)
1	H9-N1-C2-C3 55°; N1-C2-C3-O4 -1°; C2-C3-C5-O6 -8°; C3-C5-O6-H14 124°; C3-C5-C7-O8 -126°; hydrogen bond O6-H···O8 2.04 Å	0.000
2	H9-N1-C2-C3 -157°; N1-C2-C3-O4 154°; C2-C3-C5-O6 175°; C3-C5-O6-H14 5°; C3-C5-C7-O8 63°; hydrogen bond N1-H···O8 2.22 Å; hydrogen bond O6-H···O4 1.98 Å	0.010
3	H9-N1-C2-C3 47°; N1-C2-C3-O4 -9°; C2-C3-C5-O6 169°; C3-C5-O6-H14 7°; C3-C5-C7-O8 68°; hydrogen bond O6-H···O4 1.99 Å	0.015
4	H9-N1-C2-C3 -148°; N1-C2-C3-O4 10°; C2-C3-C5-O6 -10°; C3-C5-O6-H14 125°; C3-C5-C7-O8 -127°; hydrogen bond O6-H···O8 2.03 Å	0.025